Conformers of C#C[C@@]1(C=O)C[C@@H](NC(=O)[C@@H]2CCOC2)C[C@H]2CCCC[C@]21NN (computed, isolated molecules, atoms numbered as in the SMILES, hydrogens last, ±0.004 eV)

conformer: shape | ΔE (eV)
1: C2-C3-C4-O5 140°; C6-C7-N8-C9 63°; C7-N8-C9-O10 1°; N8-C9-C11-C12 74°; C21-C22-N23-N24 43°; C2 on C3 equatorial; C4 on C3 axial; N8 on C7 equatorial; C18 on C17 equatorial; C21 on C22 axial; N23 on C22 equatorial; C16 on C17 axial; N23 on C22 axial; C3 on C22 equatorial; hydrogen bond N8-H···O14 2.08 Å | 0.000
2: C2-C3-C4-O5 136°; C6-C7-N8-C9 63°; C7-N8-C9-O10 2°; N8-C9-C11-C12 72°; C21-C22-N23-N24 -164°; C2 on C3 equatorial; C4 on C3 axial; N8 on C7 equatorial; C18 on C17 equatorial; C21 on C22 axial; N23 on C22 equatorial; C16 on C17 axial; N23 on C22 axial; C3 on C22 equatorial; hydrogen bond N8-H···O14 2.10 Å | 0.027
3: C2-C3-C4-O5 139°; C6-C7-N8-C9 63°; C7-N8-C9-O10 1°; N8-C9-C11-C12 -138°; C21-C22-N23-N24 43°; C2 on C3 equatorial; C4 on C3 axial; N8 on C7 equatorial; C18 on C17 equatorial; C21 on C22 axial; N23 on C22 equatorial; C16 on C17 axial; N23 on C22 axial; C3 on C22 equatorial | 0.042
4: C2-C3-C4-O5 -122°; C6-C7-N8-C9 -77°; C7-N8-C9-O10 -1°; N8-C9-C11-C12 -140°; C21-C22-N23-N24 53°; C2 on C3 equatorial; C4 on C3 axial; N8 on C7 equatorial; C18 on C17 equatorial; C21 on C22 axial; N23 on C22 equatorial; C16 on C17 axial; N23 on C22 axial; C3 on C22 equatorial; hydrogen bond N23-H···O5 2.10 Å | 0.043
5: C2-C3-C4-O5 138°; C6-C7-N8-C9 64°; C7-N8-C9-O10 2°; N8-C9-C11-C12 -126°; C21-C22-N23-N24 51°; C2 on C3 equatorial; C4 on C3 axial; N8 on C7 equatorial; C18 on C17 equatorial; C21 on C22 axial; N23 on C22 equatorial; C16 on C17 axial; N23 on C22 axial; C3 on C22 equatorial | 0.121